Reaction enthalpies from bond strengths (calculated, isolated molecules, 298.15 K, bond dissociation enthalpies in kJ/mol, ±2 kJ/mol):

CCC(OC(C)=O)C(C)C + [H][H] -> CCC(O)C(C)C + CC=O; broken O-C in CCC(OC(C)=O)C(C)C 419.0, H-H in [H][H] 435.4; formed O-H in CCC(O)C(C)C 439.7, C-H in CC=O 372.9; ΔH 854.4 - 812.6 = 41.8 kJ/mol

FC(F)Cc1ccccc1 + CCl -> C + FC(F)(Cl)Cc1ccccc1; broken H-C in FC(F)Cc1ccccc1 425.3, C-Cl in CCl 349.7; formed H-C in C 438.0, C-Cl in FC(F)(Cl)Cc1ccccc1 362.1; ΔH 775.0 - 800.1 = -25.1 kJ/mol

FC(F)(F)CC=CCCl + Br -> FC(F)(F)CC=CC(Cl)Br + [H][H]; broken C-H in FC(F)(F)CC=CCCl 352.4, Br-H in Br 364.7; formed C-Br in FC(F)(F)CC=CC(Cl)Br 213.9, H-H in [H][H] 435.4; ΔH 717.1 - 649.3 = 67.8 kJ/mol

C[Si](C)(C)CC(=O)CO + CCl -> CC(=O)CO + C[Si](C)(C)CCl; broken C-C in C[Si](C)(C)CC(=O)CO 369.9, C-Cl in CCl 349.7; formed C-C in CC(=O)CO 365.9, C-Cl in C[Si](C)(C)CCl 342.4; ΔH 719.6 - 708.3 = 11.3 kJ/mol